## Calculated isomers (isolated molecules, 298.15 K)

### C14H20N2O2S (±0.3 kcal/mol)

isomer                                                 relative enthalpy (kcal/mol)
CN[C@@H]1CC[C@@H]2CC[C@@H](S(=O)(=O)c3ccccn3)[C@@H]21  0.0
CN[C@@H]1CC[C@@H]2CC[C@H](S(=O)(=O)c3ccccn3)[C@@H]21   5.3
CN[C@@H]1CC[C@@H]2CC[C@H](S(=O)(=O)c3ccccn3)[C@H]21    7.8
CN[C@@H]1CC[C@@H]2CC[C@@H](S(=O)(=O)c3ccccn3)[C@H]21   8.9

### C8H12O2 (±0.2 kcal/mol)

isomer                        relative enthalpy (kcal/mol)
C=C(C)[C@@H]1CC[C@@H](O)C1=O  0.0
C=C(C)[C@@H]1CC[C@H](O)C1=O   0.4

### C10H15NO (±0.5 kcal/mol)

isomer                     relative enthalpy (kcal/mol)
N#CCC[C@@H](CC=O)C1CCC1    0.0
C#CCNC(=O)[C@@H](CC)C1CC1  23.9